Distorted molecules: calculated positions (Å), relaxed positions (Å), forces (kJ/mol/Å, ±0.9) and work on the way back, half of force times distance (kJ/mol); atoms in the order of the SMILES, hydrogens last

OB(O)/N=C/C=C\c1ccccc1

| atom | x (Å) | y (Å) | z (Å) | x0 (Å) | y0 (Å) | z0 (Å) | Fx (kJ/mol/Å) | Fy (kJ/mol/Å) | Fz (kJ/mol/Å) | work (kJ/mol) |
| --- | --- | --- | --- | --- | --- | --- | --- | --- | --- | --- |
| O1 | -1.859 | -1.276 | 4.374 | -1.932 | -1.212 | 4.442 | 111.8 | 255.0 | 46.6 | 5.7 |
| B2 | -1.502 | -0.247 | 3.520 | -1.482 | -0.428 | 3.419 | 12.9 | -393.1 | -673.1 | 69.7 |
| O3 | -0.293 | 0.383 | 3.530 | -0.473 | 0.459 | 3.656 | -134.4 | -26.2 | -493.5 | -20.0 |
| N4 | -1.977 | -0.350 | 1.982 | -2.095 | -0.510 | 2.104 | -813.8 | 141.9 | 1377.6 | 120.7 |
| C5 | -1.475 | -0.636 | 1.004 | -1.363 | -0.445 | 1.059 | 838.6 | 222.1 | -861.6 | 44.5 |
| C6 | -2.087 | -0.538 | -0.389 | -1.944 | -0.501 | -0.277 | 626.6 | 42.0 | 551.9 | 76.5 |
| C7 | -1.257 | -0.289 | -1.320 | -1.274 | -0.311 | -1.428 | -59.0 | -41.4 | -920.1 | 50.6 |
| C8 | 0.070 | 0.188 | -1.723 | 0.129 | 0.095 | -1.591 | 218.0 | -6.9 | 392.4 | 32.7 |
| C9 | 0.875 | -0.472 | -2.666 | 0.880 | -0.469 | -2.628 | -465.2 | -349.9 | -172.0 | -5.0 |
| C10 | 2.120 | -0.152 | -2.847 | 2.209 | -0.116 | -2.820 | 443.2 | 186.5 | 143.2 | 25.0 |
| C11 | 2.776 | 0.719 | -1.881 | 2.804 | 0.828 | -1.989 | 395.3 | 147.3 | -304.1 | 30.0 |
| C12 | 2.174 | 1.461 | -0.861 | 2.061 | 1.419 | -0.974 | -127.3 | 50.9 | 9.0 | 5.6 |
| C13 | 0.765 | 1.063 | -0.774 | 0.732 | 1.059 | -0.777 | -147.8 | 105.2 | -70.4 | 2.3 |
| H14 | -2.550 | -1.858 | 4.127 | -2.665 | -1.760 | 4.159 | -96.3 | -29.9 | -61.5 | 3.1 |
| H15 | -0.402 | 0.477 | 4.378 | -0.191 | 0.439 | 4.572 | 164.3 | 176.7 | 829.0 | 94.4 |
| H16 | -0.270 | -0.151 | 1.138 | -0.273 | -0.376 | 1.123 | -133.6 | -232.2 | -142.4 | 27.4 |
| H17 | -2.982 | -0.843 | -0.309 | -2.996 | -0.756 | -0.309 | -637.7 | -203.7 | -83.6 | -4.4 |
| H18 | -1.790 | -0.577 | -2.425 | -1.816 | -0.478 | -2.352 | 99.1 | 96.0 | 239.4 | 12.2 |
| H19 | 0.554 | -1.425 | -3.341 | 0.417 | -1.200 | -3.278 | -12.5 | 253.4 | 156.8 | 34.3 |
| H20 | 2.670 | -0.588 | -3.677 | 2.777 | -0.570 | -3.619 | 23.4 | 13.7 | 44.2 | 2.7 |
| H21 | 3.958 | 1.010 | -2.307 | 3.836 | 1.113 | -2.142 | -327.1 | -76.9 | 172.2 | 30.2 |
| H22 | 2.706 | 2.423 | -0.255 | 2.510 | 2.169 | -0.339 | -158.6 | -315.8 | -161.3 | 62.4 |
| H23 | -0.060 | 1.528 | -0.149 | 0.153 | 1.549 | -0.008 | 180.1 | -14.7 | -18.6 | 17.7 |

Sum of the work: 718.3 kJ/mol. Energy above the relaxed shape: 803.1 kJ/mol

C=CC/C=C/C=C/C=C\C1CCC1

| atom | x (Å) | y (Å) | z (Å) | x0 (Å) | y0 (Å) | z0 (Å) | Fx (kJ/mol/Å) | Fy (kJ/mol/Å) | Fz (kJ/mol/Å) | work (kJ/mol) |
| --- | --- | --- | --- | --- | --- | --- | --- | --- | --- | --- |
| C1 | 0.506 | 6.636 | -0.315 | 0.486 | 6.667 | -0.360 | -83.0 | 269.8 | -23.5 | 5.5 |
| C2 | 0.755 | 5.373 | -0.122 | 0.766 | 5.390 | -0.112 | 63.6 | -97.9 | 147.5 | 0.3 |
| C3 | 0.987 | 4.368 | -1.191 | 0.973 | 4.344 | -1.169 | -70.1 | -8.0 | 19.5 | 0.8 |
| C4 | 0.003 | 3.295 | -1.059 | -0.062 | 3.264 | -1.083 | -174.3 | -364.8 | 11.5 | 11.2 |
| C5 | 0.214 | 1.905 | -0.817 | 0.201 | 1.986 | -0.770 | 152.7 | 572.8 | -11.0 | 21.9 |
| C6 | -0.837 | 1.029 | -0.648 | -0.811 | 0.958 | -0.660 | -93.1 | -230.2 | 19.4 | 6.8 |
| C7 | -0.538 | -0.239 | -0.271 | -0.549 | -0.317 | -0.310 | -77.6 | -206.4 | 10.3 | 8.3 |
| C8 | -1.564 | -1.306 | -0.175 | -1.577 | -1.331 | -0.198 | -6.7 | 17.1 | 9.6 | -0.3 |
| C9 | -1.421 | -2.602 | 0.200 | -1.398 | -2.610 | 0.182 | 72.3 | 67.0 | 25.1 | 0.3 |
| C10 | -0.135 | -3.255 | 0.611 | -0.127 | -3.264 | 0.578 | -52.4 | 125.1 | -59.8 | 0.2 |
| C11 | 0.218 | -4.556 | -0.069 | 0.254 | -4.607 | -0.098 | 164.4 | -84.2 | -200.4 | 8.0 |
| C12 | 0.775 | -5.033 | 1.217 | 0.804 | -5.088 | 1.262 | 108.5 | -399.1 | 211.4 | 17.3 |
| C13 | -0.096 | -4.045 | 1.938 | -0.083 | -4.019 | 1.933 | 464.1 | 299.8 | 25.0 | 6.9 |
| H14 | 0.341 | 7.388 | 0.519 | 0.333 | 7.377 | 0.439 | 24.2 | -111.5 | -116.5 | 5.2 |
| H15 | 0.396 | 6.981 | -1.356 | 0.404 | 7.035 | -1.375 | 9.9 | 16.3 | 59.5 | -0.1 |
| H16 | 0.830 | 5.039 | 0.929 | 0.833 | 5.046 | 0.916 | 2.0 | -16.3 | -66.9 | 0.4 |
| H17 | 1.934 | 3.918 | -1.078 | 1.963 | 3.896 | -1.058 | 135.3 | -22.3 | -6.7 | 2.1 |
| H18 | 0.857 | 4.772 | -2.188 | 0.937 | 4.823 | -2.151 | 31.6 | 47.2 | -13.6 | 2.2 |
| H19 | -1.064 | 3.597 | -1.209 | -1.091 | 3.562 | -1.258 | 85.7 | -25.9 | 12.8 | -1.0 |
| H20 | 1.247 | 1.619 | -0.554 | 1.228 | 1.688 | -0.582 | -61.2 | -17.1 | -36.8 | 0.5 |
| H21 | -1.887 | 1.296 | -0.859 | -1.837 | 1.248 | -0.868 | 68.9 | 1.7 | 12.5 | 1.6 |
| H22 | 0.485 | -0.622 | -0.073 | 0.477 | -0.594 | -0.100 | -56.5 | 89.4 | -21.1 | 1.8 |
| H23 | -2.577 | -1.023 | -0.443 | -2.583 | -1.010 | -0.447 | 1.1 | 22.8 | 0.5 | 0.1 |
| H24 | -2.303 | -3.231 | 0.265 | -2.274 | -3.251 | 0.216 | 1.2 | 5.7 | -15.8 | 0.3 |
| H25 | 0.714 | -2.561 | 0.505 | 0.717 | -2.577 | 0.521 | -29.2 | -23.8 | 26.3 | 0.4 |
| H26 | -0.602 | -5.178 | -0.337 | -0.646 | -5.158 | -0.373 | -107.8 | -14.3 | -18.0 | 2.6 |
| H27 | 0.923 | -4.625 | -0.927 | 0.926 | -4.572 | -0.952 | -50.4 | 58.6 | 35.1 | 1.0 |
| H28 | 1.857 | -4.915 | 1.381 | 1.861 | -4.847 | 1.368 | -37.2 | 57.1 | -26.0 | 2.0 |
| H29 | 0.643 | -6.165 | 1.507 | 0.647 | -6.129 | 1.537 | -6.3 | 185.0 | -62.4 | 2.4 |
| H30 | -1.000 | -4.359 | 2.143 | -1.069 | -4.422 | 2.169 | -436.5 | -181.6 | 110.3 | 22.2 |
| H31 | 0.346 | -3.527 | 2.822 | 0.301 | -3.485 | 2.799 | -43.3 | -32.1 | -58.0 | 1.0 |

Sum of the work: 132.0 kJ/mol. Energy above the relaxed shape: 131.3 kJ/mol

CP(C)CC(=O)NCc1ccc(N)cc1

| atom | x (Å) | y (Å) | z (Å) | x0 (Å) | y0 (Å) | z0 (Å) | Fx (kJ/mol/Å) | Fy (kJ/mol/Å) | Fz (kJ/mol/Å) | work (kJ/mol) |
| --- | --- | --- | --- | --- | --- | --- | --- | --- | --- | --- |
| C1 | 2.155 | -0.036 | 0.679 | 2.070 | -0.102 | 0.628 | -481.8 | -877.5 | -453.9 | 61.0 |
| P2 | 3.029 | 0.065 | -0.917 | 3.049 | 0.073 | -0.918 | 79.6 | 55.0 | 54.1 | 1.0 |
| C3 | 2.314 | -1.379 | -1.866 | 2.305 | -1.289 | -1.894 | -763.0 | 442.7 | 493.3 | 16.4 |
| C4 | 2.385 | 1.762 | -1.787 | 2.240 | 1.556 | -1.700 | -544.1 | -856.1 | 185.0 | 135.7 |
| C5 | 0.686 | 1.347 | -1.705 | 0.739 | 1.500 | -1.766 | 351.5 | 485.2 | 82.3 | 43.9 |
| O6 | 0.074 | 0.817 | -2.548 | 0.145 | 0.866 | -2.626 | -131.5 | -252.5 | -214.2 | -2.5 |
| N7 | 0.090 | 2.154 | -0.763 | 0.083 | 2.190 | -0.791 | -837.5 | -633.5 | -885.6 | 3.9 |
| C8 | -1.360 | 1.951 | -0.455 | -1.344 | 1.986 | -0.572 | -165.6 | 160.7 | -226.6 | 14.7 |
| C9 | -1.714 | 0.681 | 0.384 | -1.624 | 0.759 | 0.253 | 143.6 | 104.1 | -1326.3 | 97.4 |
| C10 | -1.719 | -0.528 | -0.335 | -1.762 | -0.492 | -0.349 | -114.1 | 37.8 | 40.4 | 2.9 |
| C11 | -1.918 | -1.632 | 0.495 | -1.924 | -1.637 | 0.417 | 7.2 | -278.4 | -684.9 | 27.4 |
| C12 | -1.977 | -1.552 | 1.772 | -1.949 | -1.564 | 1.812 | 45.9 | 534.0 | 296.6 | 3.4 |
| N13 | -2.212 | -2.665 | 2.421 | -2.168 | -2.709 | 2.581 | -164.0 | -380.9 | 22.9 | 6.6 |
| C14 | -1.860 | -0.096 | 2.397 | -1.822 | -0.314 | 2.419 | -126.9 | -1490.6 | 773.0 | 168.6 |
| C15 | -1.665 | 0.803 | 1.613 | -1.663 | 0.828 | 1.645 | 95.5 | 829.8 | 328.0 | 15.7 |
| H16 | 0.813 | -0.056 | 0.631 | 0.997 | -0.192 | 0.456 | 358.7 | -35.7 | -30.9 | 38.1 |
| H17 | 2.393 | -1.037 | 1.359 | 2.416 | -1.000 | 1.141 | -36.6 | 190.1 | -227.5 | 27.9 |
| H18 | 2.194 | 0.569 | 1.361 | 2.260 | 0.745 | 1.289 | 139.8 | 733.6 | 657.3 | 45.5 |
| H19 | 2.471 | -2.221 | -1.384 | 2.620 | -2.232 | -1.447 | 125.4 | -385.7 | 190.9 | 5.5 |
| H20 | 1.094 | -1.264 | -2.012 | 1.218 | -1.238 | -1.924 | 292.4 | -26.3 | 35.4 | 19.3 |
| H21 | 2.715 | -1.182 | -2.681 | 2.685 | -1.256 | -2.915 | 350.9 | 48.8 | -755.1 | 81.3 |
| H22 | 2.681 | 1.615 | -2.718 | 2.626 | 1.614 | -2.717 | 142.7 | 60.4 | -386.7 | -4.1 |
| H23 | 2.394 | 2.453 | -1.123 | 2.588 | 2.436 | -1.156 | 125.7 | 483.4 | 329.1 | 2.7 |
| H24 | 0.521 | 2.506 | -0.142 | 0.628 | 2.531 | -0.020 | 735.9 | 548.0 | 985.5 | 106.3 |
| H25 | -1.813 | 3.012 | -0.146 | -1.737 | 2.875 | -0.080 | 111.2 | -231.0 | 29.7 | 21.0 |
| H26 | -1.884 | 1.898 | -1.484 | -1.804 | 1.902 | -1.553 | 94.8 | -36.1 | 139.0 | -1.1 |
| H27 | -1.743 | -0.631 | -1.443 | -1.722 | -0.564 | -1.427 | 24.8 | 42.9 | 111.9 | 2.6 |
| H28 | -2.065 | -2.727 | 0.068 | -2.033 | -2.600 | -0.067 | 44.0 | 231.4 | 43.6 | 12.5 |
| H29 | -1.879 | -3.600 | 2.164 | -1.901 | -3.568 | 2.130 | -40.2 | 87.4 | -161.9 | 4.6 |
| H30 | -1.857 | -2.701 | 3.271 | -1.797 | -2.657 | 3.515 | 127.3 | 73.0 | 537.1 | 71.0 |
| H31 | -1.728 | -0.333 | 3.477 | -1.857 | -0.237 | 3.498 | -31.8 | 165.0 | -57.9 | 9.4 |
| H32 | -1.576 | 1.772 | 1.979 | -1.566 | 1.789 | 2.137 | 40.2 | 170.9 | 76.4 | 7.7 |

Sum of the work: 1046.1 kJ/mol. Energy above the relaxed shape: 1054.1 kJ/mol

O=C(O)C[C@H](CCl)c1ccccc1

| atom | x (Å) | y (Å) | z (Å) | x0 (Å) | y0 (Å) | z0 (Å) | Fx (kJ/mol/Å) | Fy (kJ/mol/Å) | Fz (kJ/mol/Å) | work (kJ/mol) |
| --- | --- | --- | --- | --- | --- | --- | --- | --- | --- | --- |
| O1 | -1.565 | -2.375 | 0.459 | -1.575 | -2.314 | 0.391 | -562.7 | -190.4 | -450.4 | 12.3 |
| C2 | -0.722 | -2.159 | 1.165 | -0.718 | -2.098 | 1.206 | 256.4 | 139.8 | 768.6 | 20.5 |
| O3 | -0.850 | -2.278 | 2.658 | -0.902 | -2.305 | 2.526 | -65.7 | -39.2 | -323.8 | 23.6 |
| C4 | 0.528 | -1.640 | 0.931 | 0.672 | -1.610 | 0.909 | 732.7 | 328.1 | -20.1 | 57.9 |
| C5 | 0.839 | -0.940 | -0.381 | 0.748 | -0.905 | -0.441 | 143.7 | -741.6 | -141.6 | -15.3 |
| C6 | 2.258 | -0.700 | -0.829 | 2.189 | -0.636 | -0.851 | -51.4 | 34.4 | -119.9 | 4.2 |
| Cl7 | 3.116 | -2.263 | -1.057 | 3.109 | -2.152 | -1.084 | 4.4 | 78.9 | 6.4 | 4.3 |
| C8 | 0.190 | 0.171 | -0.499 | -0.018 | 0.400 | -0.435 | -1062.8 | 1372.3 | 64.4 | 269.7 |
| C9 | -1.156 | 0.477 | -1.197 | -1.113 | 0.576 | -1.279 | 570.5 | 844.0 | 971.8 | 14.2 |
| C10 | -1.897 | 1.897 | -1.129 | -1.818 | 1.774 | -1.287 | -654.2 | -2114.7 | -1246.0 | 202.6 |
| C11 | -1.422 | 2.732 | -0.574 | -1.435 | 2.815 | -0.449 | 974.0 | 2160.5 | 1559.8 | 180.8 |
| C12 | -0.277 | 2.582 | 0.411 | -0.346 | 2.649 | 0.399 | -113.9 | 164.0 | -4.8 | 9.5 |
| C13 | 0.345 | 1.373 | 0.469 | 0.356 | 1.449 | 0.407 | 375.8 | -34.2 | 49.4 | -0.8 |
| H14 | -1.738 | -2.640 | 2.563 | -1.799 | -2.648 | 2.624 | -35.7 | -19.3 | 118.1 | 4.8 |
| H15 | 1.301 | -2.383 | 0.891 | 1.323 | -2.487 | 0.913 | 10.1 | -117.8 | 55.7 | 6.8 |
| H16 | 1.006 | -0.883 | 1.649 | 1.003 | -0.964 | 1.720 | -146.9 | -135.3 | 2.5 | 5.8 |
| H17 | 0.298 | -1.543 | -1.104 | 0.299 | -1.560 | -1.188 | 58.6 | -90.2 | -71.8 | 3.8 |
| H18 | 2.697 | -0.038 | -0.102 | 2.724 | -0.061 | -0.100 | 87.8 | -16.4 | 26.4 | 1.4 |
| H19 | 2.156 | -0.075 | -1.801 | 2.222 | -0.104 | -1.797 | 57.6 | -141.2 | 130.5 | 4.2 |
| H20 | -1.293 | -0.121 | -1.836 | -1.423 | -0.240 | -1.919 | -299.8 | -795.7 | -870.4 | 103.0 |
| H21 | -2.635 | 1.993 | -1.856 | -2.668 | 1.892 | -1.944 | -148.3 | -10.0 | -75.9 | 6.3 |
| H22 | -1.928 | 3.891 | -0.409 | -1.984 | 3.746 | -0.453 | 128.0 | -311.9 | -99.2 | 21.2 |
| H23 | -0.014 | 3.534 | 1.154 | -0.043 | 3.452 | 1.057 | -59.4 | -280.2 | -208.7 | 22.5 |
| H24 | 1.309 | 1.471 | 1.167 | 1.198 | 1.334 | 1.077 | -198.7 | -84.0 | -121.6 | 22.3 |

Sum of the work: 985.6 kJ/mol. Energy above the relaxed shape: 928.7 kJ/mol